## Vibrations, computed (gas phase, harmonic)

### CP(C)[C@@]1(NO)C[C@@H]2CS[C@@H]2[C@H](/C=C/c2nnc(C(C)(C)C)s2)C1, C17H28N3OPS2

Frequencies (harmonic, cm-1): 7, 23, 24, 30, 55, 62, 76, 93, 130, 136, 144, 161, 165, 182, 198, 212, 218, 222, 226, 251, 254, 269, 280, 283, 293, 309, 316, 325, 340, 352, 356, 367, 391, 419, 449, 474, 499, 509, 520, 540, 565, 579, 616, 624, 658, 669, 691, 694, 708, 734, 741, 760, 800, 810, 827, 838, 847, 863, 878, 903, 908, 926, 939, 952, 960, 965, 970, 977, 996, 1014, 1028, 1044, 1054, 1068, 1073, 1080, 1100, 1112, 1130, 1141, 1161, 1187, 1198, 1218, 1236, 1247, 1255, 1258, 1268, 1273, 1310, 1313, 1317, 1320, 1323, 1332, 1334, 1342, 1354, 1387, 1391, 1402, 1406, 1417, 1431, 1460, 1466, 1472, 1478, 1481, 1483, 1485, 1488, 1489, 1490, 1495, 1496, 1505, 1510, 1510, 1531, 1703, 3020, 3025, 3030, 3030, 3032, 3034, 3037, 3044, 3063, 3065, 3082, 3085, 3087, 3107, 3110, 3111, 3116, 3117, 3118, 3120, 3124, 3130, 3130, 3137, 3155, 3168, 3420, 3617
Zero-point energy: 11.837 eV
Entropy at 298.15 K (vibrations below 60 cm^-1 counted as 60): 721.9 J/(mol K)
Rotational constants (GHz): 0.375, 0.078, 0.072

### Cc1nc(Sc2cnnc(S(C)(=O)=O)n2)c(O)s1, C8H8N4O3S3

Frequencies (harmonic, cm-1): 28, 36, 48, 60, 75, 112, 127, 152, 190, 193, 200, 212, 248, 270, 286, 312, 331, 350, 376, 418, 436, 454, 466, 488, 519, 528, 556, 561, 621, 656, 675, 682, 742, 776, 791, 881, 894, 927, 978, 982, 987, 1006, 1056, 1073, 1166, 1189, 1213, 1225, 1260, 1269, 1309, 1317, 1358, 1372, 1413, 1426, 1451, 1457, 1486, 1489, 1532, 1549, 1571, 1575, 3051, 3068, 3122, 3155, 3174, 3193, 3195, 3599
Zero-point energy: 4.646 eV
Entropy at 298.15 K (vibrations below 60 cm^-1 counted as 60): 567.9 J/(mol K)
Rotational constants (GHz): 0.533, 0.234, 0.183

### CC(=O)O/N=C/C=C/N, C5H8N2O2

Frequencies (harmonic, cm-1): 49, 88, 89, 144, 192, 230, 263, 324, 369, 415, 421, 498, 514, 572, 611, 628, 840, 852, 951, 992, 1002, 1028, 1065, 1068, 1206, 1242, 1262, 1323, 1344, 1402, 1410, 1472, 1482, 1639, 1666, 1719, 1826, 3074, 3124, 3150, 3179, 3182, 3184, 3597, 3713
Zero-point energy: 3.621 eV
Entropy at 298.15 K (vibrations below 60 cm^-1 counted as 60): 410.8 J/(mol K)
Rotational constants (GHz): 7.567, 0.530, 0.497

### Cc1ccc(CC#N)o1, C7H7NO

Frequencies (harmonic, cm-1): 45, 87, 138, 203, 248, 298, 351, 386, 466, 618, 632, 665, 764, 800, 850, 908, 934, 975, 993, 1021, 1043, 1069, 1205, 1243, 1255, 1283, 1348, 1401, 1424, 1462, 1485, 1502, 1623, 1666, 2301, 3050, 3064, 3118, 3122, 3148, 3258, 3270
Zero-point energy: 3.392 eV
Entropy at 298.15 K (vibrations below 60 cm^-1 counted as 60): 381.8 J/(mol K)
Rotational constants (GHz): 3.503, 1.041, 0.878